Effects of one substituent (computed, gas phase, 298.15 K, ±0.02 eV)

Bond dissociation enthalpy

substituent	molecule	product	bond dissociation enthalpy (eV)
H	O=CCCCCl	O=C[CH]CCCl + [H]	3.982
propargyl	C#CCC(CCl)CC=O	C#CCC([CH]C=O)CCl + [H]	4.012
formyl	O=CCC(C=O)CCl	O=C[CH]C(C=O)CCl + [H]	4.027
cyano	N#CC(CCl)CC=O	N#CC([CH]C=O)CCl + [H]	4.055
amino	NC(CCl)CC=O	NC([CH]C=O)CCl + [H]	4.076
nitro	O=CCC(CCl)[N+](=O)[O-]	O=C[CH]C(CCl)[N+](=O)[O-] + [H]	4.081

Deprotonation enthalpy

substituent	molecule	product	deprotonation enthalpy (eV)
nitro	CC(=O)CSC(=O)C[N+](=O)[O-]	CC(=O)CSC(=O)[CH-][N+](=O)[O-]	13.987
methylsulfonyl	CC(=O)CSC(=O)CS(C)(=O)=O	CC(=O)CSC(=O)[CH-]S(C)(=O)=O	14.398
methylsulfinyl	CC(=O)CSC(=O)CS(C)=O	CC(=O)CSC(=O)[CH-]S(C)=O	14.537
4-methylphenyl	CC(=O)CSC(=O)Cc1ccc(C)cc1	CC(=O)CSC(=O)[CH-]c1ccc(C)cc1	14.627
cyanomethyl	CC(=O)CSC(=O)CCC#N	CC(=O)CSC(=O)[CH-]CC#N	14.727
H	CC(=O)CSC(C)=O	[CH2-]C(=O)SCC(C)=O	15.251

substituent	molecule	product	deprotonation enthalpy (eV)
cyano	N#CCC(N)C(=O)O	N#CC[C-](N)C(=O)O	15.421
fluoro	NC(CF)C(=O)O	N[C-](CF)C(=O)O	15.492
4-chlorophenyl	NC(Cc1ccc(Cl)cc1)C(=O)O	N[C-](Cc1ccc(Cl)cc1)C(=O)O	15.674
methoxy	COCC(N)C(=O)O	COC[C-](N)C(=O)O	15.723
tert-butyl	CC(C)(C)CC(N)C(=O)O	CC(C)(C)C[C-](N)C(=O)O	15.821
H	alanine (CC(N)C(=O)O)	C[C-](N)C(=O)O	16.061